# Conformers (computed, isolated molecules, atoms numbered as in the SMILES, hydrogens last, ±0.004 eV)

## NC(=O)[C@@H]1CCC=C1F

conformer  shape                                relative energy (eV)
1          H10-N1-C2-O3 168°; N1-C2-C4-C5 172°  0.000
2          H10-N1-C2-O3 -170°; N1-C2-C4-C5 83°  0.042

## CCCC(O)(O)NC(C)=O

conformer  shape                                                                                                                                                           relative energy (eV)
1          C1-C2-C3-C4 179°; C2-C3-C4-O5 60°; C3-C4-O5-H18 177°; C3-C4-O6-H19 -177°; C3-C4-N7-C8 -180°; hydrogen bond O5-H···O10 2.14 Å; hydrogen bond O6-H···O10 2.14 Å   0.000
2          C1-C2-C3-C4 -179°; C2-C3-C4-O5 56°; C3-C4-O5-H18 -177°; C3-C4-O6-H19 178°; C3-C4-N7-C8 -180°; hydrogen bond O5-H···O10 2.11 Å; hydrogen bond O6-H···O10 2.17 Å  0.011
3          C1-C2-C3-C4 178°; C2-C3-C4-O5 -61°; C3-C4-O5-H18 -164°; C3-C4-O6-H19 -83°; C3-C4-N7-C8 164°; hydrogen bond O5-H···O10 1.83 Å                                    0.049
4          C1-C2-C3-C4 175°; C2-C3-C4-O5 -56°; C3-C4-O5-H18 -85°; C3-C4-O6-H19 -164°; C3-C4-N7-C8 162°; hydrogen bond O6-H···O10 1.82 Å                                    0.063
5          C1-C2-C3-C4 68°; C2-C3-C4-O5 173°; C3-C4-O5-H18 -180°; C3-C4-O6-H19 177°; C3-C4-N7-C8 180°; hydrogen bond O5-H···O10 2.20 Å; hydrogen bond O6-H···O10 2.07 Å    0.076

## C[C@@H]1CCN([N+](=O)[O-])C(=O)C1

conformer  shape             relative energy (eV)
1          C4-N5-N6-O7 13°   0.000
2          C4-N5-N6-O7 -15°  0.136
3          C4-N5-N6-O7 16°   0.157